**Bond strengths of CC(=O)NN1CCOC(F)C1 (calculated, gas phase, 298.15 K, some bonds left out, machine-learned potential, ±2 kJ/mol)**

bond: radicals formed | bond dissociation enthalpy (kJ/mol)
C-C: [CH3] + O=[C]NN1CCOC(F)C1 | 365.6
C-N: C[C]=O + [NH]N1CCOC(F)C1 | 318.1
N-N: CC([NH])=O + FC1C[N]CCO1 | 298.7
C-F: CC(=O)NN1C[CH]OCC1 + [F] | 493.9
C-H: [CH2]C(=O)NN1CCOC(F)C1 + [H] | 410.5
N-H: CC(=O)[N]N1CCOC(F)C1 + [H] | 357.4
C-H: CC(=O)NN1[CH]COC(F)C1 + [H] | 396.3
C-H: CC(=O)NN1CCO[C](F)C1 + [H] | 420.8